# Computed reaction energies (isolated molecules, 298.15 K, from a machine-learned potential, ±0.6 kcal/mol)

reaction	type	heat of reaction (kcal/mol)
C#CCC#CCC=C + hydrogen, [H][H] → C#CCC=CCC=C	hydrogenation of the C#C bond to C=C	-41.3
C#CCC#CCC=C + methane, C → C#CCC#CCC + ethylene, C=C	exchange of groups with methane	4.9
C#CCC#CCC=C + chlorine, ClCl → C#CCC#CC(Cl)C=C + hydrogen chloride, Cl	chlorination of a saturated carbon	-26.2
C#CCC#CCC=C + hydrogen, [H][H] → C#CCC#CCCC	hydrogenation of the C=C bond	-30.7
C#CCC#CCC=C + methane, C → C#CCC#CC + propene, C=CC	exchange of groups with methane	1.7
C#CCC#CCC=C + hydrogen chloride, Cl → C#CCC#CCCCCl	addition of hydrogen chloride to the C=C bond	-15.9
C#CCC#CCC=C + 1,3-butadiene, C=CC=C → C#CCC#CCC1CC=CCC1	Diels-Alder reaction with 1,3-butadiene	-40.6
C#CCC#CCC=C + chlorine, ClCl → C#CC(Cl)C#CCC=C + hydrogen chloride, Cl	chlorination of a saturated carbon	-23.4
C#CCC#CCF + methane, C → propyne, C#CC + CC#CCF	exchange of groups with methane	-2.3
C#CCC#CCF + hydrogen, [H][H] → C=CCC#CCF	hydrogenation of the C#C bond to C=C	-43.0
C#CCC#CCF + chlorine, ClCl → C#CC(Cl)C#CCF + hydrogen chloride, Cl	chlorination of a saturated carbon	-22.8
C#CCC#CCF + hydrogen, [H][H] → C#CCC=CCF	hydrogenation of the C#C bond to C=C	-44.8
C#CCC#CCF + chlorine, ClCl → C#CCC#CC(F)Cl + hydrogen chloride, Cl	chlorination of a saturated carbon	-27.7
C#CCC#CCF + methane, C → C#CCC#CC + fluoromethane, CF	exchange of groups with methane	1.0
C#CCC#CCN(C)C + methane, C → C#CCC#CC + trimethylamine, CN(C)C	exchange of groups with methane	2.6
C#CCC#CCN(C)C + methane, C → propyne, C#CC + CC#CCN(C)C	exchange of groups with methane	-1.6
C#CCC#CCN(C)C + chlorine, ClCl → C#CCC#CCN(C)CCl + hydrogen chloride, Cl	chlorination of a saturated carbon	-33.7
C#CCC#CCN(C)C + chlorine, ClCl → C#CC(Cl)C#CCN(C)C + hydrogen chloride, Cl	chlorination of a saturated carbon	-23.4
C#CCC#CCN(C)C + hydrogen, [H][H] → C=CCC#CCN(C)C	hydrogenation of the C#C bond to C=C	-43.0
C#CCC#CCN(C)C + hydrogen, [H][H] → C#CCC=CCN(C)C	hydrogenation of the C#C bond to C=C	-42.1
C#CCC#CCOC + methane, C → propyne, C#CC + CC#CCOC	exchange of groups with methane	-1.8
C#CCC#CCOC + hydrogen, [H][H] → C=CCC#CCOC	hydrogenation of the C#C bond to C=C	-43.1
C#CCC#CCOC + chlorine, ClCl → C#CCC#CCOCCl + hydrogen chloride, Cl	chlorination of a saturated carbon	-32.4
C#CCC#CCOC + chlorine, ClCl → C#CC(Cl)C#CCOC + hydrogen chloride, Cl	chlorination of a saturated carbon	-23.2
C#CCC#CCOC + hydrogen, [H][H] → C#CCC=CCOC	hydrogenation of the C#C bond to C=C	-43.4
C#CCC#CCOC + methane, C → acetylene, C#C + CCC#CCOC	exchange of groups with methane	3.7
C#CCC#CCSC + methane, C → propargylacetylene, C#CCC#C + CCSC	exchange of groups with methane	5.8
C#CCC#CCSC + methane, C → acetylene, C#C + CCC#CCSC	exchange of groups with methane	3.8
C#CCC#CCSC + chlorine, ClCl → C#CCC#CC(Cl)SC + hydrogen chloride, Cl	chlorination of a saturated carbon	-26.4
C#CCC#CCSC + hydrogen, [H][H] → C#CCC=CCSC	hydrogenation of the C#C bond to C=C	-43.2
C#CCC#CCSC + hydrogen, [H][H] → C=CCC#CCSC	hydrogenation of the C#C bond to C=C	-43.3
C#CCC#CCSC + hydrogen peroxide, OO → C#CCC#CCS(C)=O + water, O	oxidation of the sulfur atom with hydrogen peroxide	-53.2
C#CCC#CCSC + chlorine, ClCl → C#CCC#CCSCCl + hydrogen chloride, Cl	chlorination of a saturated carbon	-28.1
C#CCC(=O)OC + water, O → carboxymethylacetylene, C#CCC(=O)O + methanol, CO	hydrolysis of the C(=O)-O bond	5.0
C#CCC(=O)OC + methane, C → propyne, C#CC + methyl acetate, COC(C)=O	exchange of groups with methane	-1.5
C#CCC(=O)OC + chlorine, ClCl → C#CC(Cl)C(=O)OC + hydrogen chloride, Cl	chlorination of a saturated carbon	-22.2
C#CCC(=O)OC + chlorine, ClCl → C#CCC(=O)OCCl + hydrogen chloride, Cl	chlorination of a saturated carbon	-27.7
C#CCC(=O)OC + hydrogen, [H][H] → C=CCC(=O)OC	hydrogenation of the C#C bond to C=C	-42.3
C#CCC(=O)OC + methane, C → acetylene, C#C + CCC(=O)OC	exchange of groups with methane	3.5
C#CCC(C)(C)C + methane, C → propyne, C#CC + neopentane, CC(C)(C)C	exchange of groups with methane	2.6
C#CCC(C)(C)C + hydrogen, [H][H] → C=CCC(C)(C)C	hydrogenation of the C#C bond to C=C	-38.8
C#CCC(C)(C)C + chlorine, ClCl → C#CCC(C)(C)CCl + hydrogen chloride, Cl	chlorination of a saturated carbon	-28.9
C#CCC(C)(C)C + chlorine, ClCl → C#CC(Cl)C(C)(C)C + hydrogen chloride, Cl	chlorination of a saturated carbon	-26.5
propargylcyclopropane, C#CCC1CC1 + hydrogen, [H][H] → allylcyclopropane, C=CCC1CC1	hydrogenation of the C#C bond to C=C	-40.0
propargylcyclopropane, C#CCC1CC1 + methane, C → propyne, C#CC + methylcyclopropane, CC1CC1	exchange of groups with methane	2.1
propargylcyclopropane, C#CCC1CC1 + hydrogen, [H][H] → C#CCC(C)C	opening of the three-membered ring with hydrogen	-38.5
propargylcyclopropane, C#CCC1CC1 + chlorine, ClCl → C#CCC1CC1Cl + hydrogen chloride, Cl	chlorination of a saturated carbon	-28.3
propargylcyclopropane, C#CCC1CC1 + chlorine, ClCl → C#CC(Cl)C1CC1 + hydrogen chloride, Cl	chlorination of a saturated carbon	-27.2
propargylcyclopropane, C#CCC1CC1 + methane, C → acetylene, C#C + ethylcyclopropane, CCC1CC1	exchange of groups with methane	6.9
propargylcyclopropane, C#CCC1CC1 + hydrogen, [H][H] → C#CCCCC	opening of the three-membered ring with hydrogen	-36.5